Effects of one substituent (computed, gas phase, 298.15 K, machine-learned potential, ±0.02 eV)

**Bond dissociation enthalpy**

{"substituent": "aminomethyl", "molecule": "[N-]=[N+]=NC(=O)CC(O)CCN", "product": "[N-]=[N+]=NC(=O)C[C](O)CCN + [H]", "bond_dissociation_enthalpy_ev": 3.949}
{"substituent": "tert-butyl", "molecule": "CC(C)(C)CC(O)CC(=O)N=[N+]=[N-]", "product": "CC(C)(C)C[C](O)CC(=O)N=[N+]=[N-] + [H]", "bond_dissociation_enthalpy_ev": 4.022}
{"substituent": "acetyl", "molecule": "CC(=O)CC(O)CC(=O)N=[N+]=[N-]", "product": "CC(=O)C[C](O)CC(=O)N=[N+]=[N-] + [H]", "bond_dissociation_enthalpy_ev": 4.064}
{"substituent": "H", "molecule": "CC(O)CC(=O)N=[N+]=[N-]", "product": "C[C](O)CC(=O)N=[N+]=[N-] + [H]", "bond_dissociation_enthalpy_ev": 4.074}
{"substituent": "phenyl", "molecule": "[N-]=[N+]=NC(=O)CC(O)Cc1ccccc1", "product": "[N-]=[N+]=NC(=O)C[C](O)Cc1ccccc1 + [H]", "bond_dissociation_enthalpy_ev": 4.081}
{"substituent": "ethyl", "molecule": "CCCC(O)CC(=O)N=[N+]=[N-]", "product": "CCC[C](O)CC(=O)N=[N+]=[N-] + [H]", "bond_dissociation_enthalpy_ev": 4.082}
{"substituent": "carboxy", "molecule": "[N-]=[N+]=NC(=O)CC(O)CC(=O)O", "product": "[N-]=[N+]=NC(=O)C[C](O)CC(=O)O + [H]", "bond_dissociation_enthalpy_ev": 4.088}
{"substituent": "formyl", "molecule": "[N-]=[N+]=NC(=O)CC(O)CC=O", "product": "[N-]=[N+]=NC(=O)C[C](O)CC=O + [H]", "bond_dissociation_enthalpy_ev": 4.102}

**Deprotonation enthalpy**

{"substituent": "carboxy", "molecule": "CC(=O)CNC(=O)OCC(=O)O", "product": "CC(=O)[CH-]NC(=O)OCC(=O)O", "deprotonation_enthalpy_ev": 14.869}
{"substituent": "cyano", "molecule": "CC(=O)CNC(=O)OCC#N", "product": "CC(=O)[CH-]NC(=O)OCC#N", "deprotonation_enthalpy_ev": 15.073}
{"substituent": "hydroxymethyl", "molecule": "CC(=O)CNC(=O)OCCO", "product": "CC(=O)[CH-]NC(=O)OCCO", "deprotonation_enthalpy_ev": 15.145}
{"substituent": "acetamido", "molecule": "CC(=O)CNC(=O)OCNC(C)=O", "product": "CC(=O)[CH-]NC(=O)OCNC(C)=O", "deprotonation_enthalpy_ev": 15.164}
{"substituent": "methoxy", "molecule": "COCOC(=O)NCC(C)=O", "product": "COCOC(=O)N[CH-]C(C)=O", "deprotonation_enthalpy_ev": 15.296}
{"substituent": "benzyl", "molecule": "CC(=O)CNC(=O)OCCc1ccccc1", "product": "CC(=O)[CH-]NC(=O)OCCc1ccccc1", "deprotonation_enthalpy_ev": 15.305}
{"substituent": "phenyl", "molecule": "CC(=O)CNC(=O)OCc1ccccc1", "product": "CC(=O)[CH-]NC(=O)OCc1ccccc1", "deprotonation_enthalpy_ev": 15.325}
{"substituent": "vinyl", "molecule": "C=CCOC(=O)NCC(C)=O", "product": "C=CCOC(=O)N[CH-]C(C)=O", "deprotonation_enthalpy_ev": 15.342}
{"substituent": "dimethylamino", "molecule": "CC(=O)CNC(=O)OCN(C)C", "product": "CC(=O)[CH-]NC(=O)OCN(C)C", "deprotonation_enthalpy_ev": 15.365}
{"substituent": "ethyl", "molecule": "CCCOC(=O)NCC(C)=O", "product": "CCCOC(=O)N[CH-]C(C)=O", "deprotonation_enthalpy_ev": 15.370}
{"substituent": "cyclopropyl", "molecule": "CC(=O)CNC(=O)OCC1CC1", "product": "CC(=O)[CH-]NC(=O)OCC1CC1", "deprotonation_enthalpy_ev": 15.374}
{"substituent": "H", "molecule": "COC(=O)NCC(C)=O", "product": "COC(=O)N[CH-]C(C)=O", "deprotonation_enthalpy_ev": 15.387}